Conformers, computed (isolated molecules, atoms numbered as in the SMILES, hydrogens last, ±0.4 kJ/mol)

COC(=O)CO[C@@H]1C[C@H]2CCCN[C@H]21:

conformer: shape, energy above the lowest (kJ/mol)
1: C1-O2-C3-O4 -1°; O2-C3-C5-O6 177°; C3-C5-O6-C7 72°; C5-O6-C7-C8 167°, 0.00
2: C1-O2-C3-O4 -5°; O2-C3-C5-O6 -26°; C3-C5-O6-C7 -76°; C5-O6-C7-C8 -170°, 3.63
3: C1-O2-C3-O4 0°; O2-C3-C5-O6 -178°; C3-C5-O6-C7 -76°; C5-O6-C7-C8 -158°, 8.81
4: C1-O2-C3-O4 0°; O2-C3-C5-O6 179°; C3-C5-O6-C7 176°; C5-O6-C7-C8 173°; C8 on C9 axial; C7 on C14 axial, 12.42
5: C1-O2-C3-O4 -3°; O2-C3-C5-O6 -61°; C3-C5-O6-C7 -77°; C5-O6-C7-C8 175°; hydrogen bond N13-H···O4 2.28 Å, 14.46

COC(=O)CO[C@@H]1CO[C@H]2C[C@H]21:

1: C1-O2-C3-O4 0°; O2-C3-C5-O6 -173°; C3-C5-O6-C7 -77°; C5-O6-C7-C8 -83°, 0.00
2: C1-O2-C3-O4 0°; O2-C3-C5-O6 176°; C3-C5-O6-C7 76°; C5-O6-C7-C8 -166°, 0.26
3: C1-O2-C3-O4 1°; O2-C3-C5-O6 -180°; C3-C5-O6-C7 95°; C5-O6-C7-C8 59°, 1.39
4: C1-O2-C3-O4 1°; O2-C3-C5-O6 29°; C3-C5-O6-C7 87°; C5-O6-C7-C8 60°, 5.28
5: C1-O2-C3-O4 0°; O2-C3-C5-O6 180°; C3-C5-O6-C7 178°; C5-O6-C7-C8 57°, 7.28

COC(=O)COc1c(C(=O)O)cc(C(=O)Oc2cnsc2)n1C#N:

1: C1-O2-C3-O4 0°; O2-C3-C5-O6 170°; C3-C5-O6-C7 61°; C5-O6-C7-C8 56°; C7-C8-C9-O10 -2°, 0.00
2: C1-O2-C3-O4 0°; O2-C3-C5-O6 169°; C3-C5-O6-C7 60°; C5-O6-C7-C8 55°; C7-C8-C9-O10 -1°, 0.97
3: C1-O2-C3-O4 -1°; O2-C3-C5-O6 169°; C3-C5-O6-C7 61°; C5-O6-C7-C8 56°; C7-C8-C9-O10 -2°, 4.15
4: C1-O2-C3-O4 0°; O2-C3-C5-O6 -173°; C3-C5-O6-C7 177°; C5-O6-C7-C8 57°; C7-C8-C9-O10 -3°, 17.86
5: C1-O2-C3-O4 1°; O2-C3-C5-O6 -173°; C3-C5-O6-C7 -174°; C5-O6-C7-C8 57°; C7-C8-C9-O10 -3°, 21.47

COC(=O)COc1cc(NO)nnc1[N+](=O)[O-]:

1: C1-O2-C3-O4 1°; O2-C3-C5-O6 20°; C3-C5-O6-C7 68°; C5-O6-C7-C8 1°; C8-C9-N10-O11 -33°, 0.00
2: C1-O2-C3-O4 -1°; O2-C3-C5-O6 -176°; C3-C5-O6-C7 -75°; C5-O6-C7-C8 2°; C8-C9-N10-O11 -32°, 0.63
3: C1-O2-C3-O4 0°; O2-C3-C5-O6 -174°; C3-C5-O6-C7 -86°; C5-O6-C7-C8 88°; C8-C9-N10-O11 -35°, 5.71
4: C1-O2-C3-O4 0°; O2-C3-C5-O6 0°; C3-C5-O6-C7 -179°; C5-O6-C7-C8 -1°; C8-C9-N10-O11 33°, 7.08